## Calculated bond dissociation enthalpy by substituent (gas phase, 298.15 K, ±2 kJ/mol)

substituent,molecule,product,bond dissociation enthalpy (kJ/mol)
2-thienyl,O=C(CB(O)O)NCc1cccs1,[NH]C(=O)CB(O)O + [CH2]c1cccs1,347
4-nitrophenyl,O=C(CB(O)O)NCc1ccc([N+](=O)[O-])cc1,[NH]C(=O)CB(O)O + [CH2]c1ccc([N+](=O)[O-])cc1,354
phenyl,O=C(CB(O)O)NCc1ccccc1,[NH]C(=O)CB(O)O + [CH2]c1ccccc1,359
mercapto,O=C(CB(O)O)NCS,[NH]C(=O)CB(O)O + [CH2]S,386
H,CNC(=O)CB(O)O,[CH3] + [NH]C(=O)CB(O)O,405
fluoromethyl,O=C(CB(O)O)NCCF,[NH]C(=O)CB(O)O + [CH2]CF,416
methoxymethyl,COCCNC(=O)CB(O)O,[CH2]COC + [NH]C(=O)CB(O)O,419

substituent,molecule,product,bond dissociation enthalpy (kJ/mol)
acetyl,C=CCC(C=C)OC(=O)CC(C)=O,C=[C]C(CC=C)OC(=O)CC(C)=O + [H],457
phenyl,C=CCC(C=C)OC(=O)Cc1ccccc1,C=[C]C(CC=C)OC(=O)Cc1ccccc1 + [H],457
H,C=CCC(C=C)OC(C)=O,C=[C]C(CC=C)OC(C)=O + [H],458
methoxy,C=CCC(C=C)OC(=O)COC,C=[C]C(CC=C)OC(=O)COC + [H],458
2-thienyl,C=CCC(C=C)OC(=O)Cc1cccs1,C=[C]C(CC=C)OC(=O)Cc1cccs1 + [H],458
methylthio,C=CCC(C=C)OC(=O)CSC,C=[C]C(CC=C)OC(=O)CSC + [H],460

substituent,molecule,product,bond dissociation enthalpy (kJ/mol)
H,CC#CCOC,CC#C[CH]OC + [H],352
tert-butyl,CC#CCOCC(C)(C)C,CC#C[CH]OCC(C)(C)C + [H],352
silyl,CC#CCOC[SiH3],CC#C[CH]OC[SiH3] + [H],354
acetyl,CC#CCOCC(C)=O,CC#C[CH]OCC(C)=O + [H],355
ethyl,CC#CCOCCC,CC#C[CH]OCCC + [H],357
bromo,CC#CCOCBr,CC#C[CH]OCBr + [H],363